Bonds broken and formed, calculated (gas phase, 298.15 K, bond dissociation enthalpies in kcal/mol, ±0.6 kcal/mol)

N#Cc1cc2ccc(N)cc2o1 + O -> N#CO + Nc1ccc2ccoc2c1; broken C-C in N#Cc1cc2ccc(N)cc2o1 138.8, O-H in O 118.6; formed C-O in N#CO 117.6, C-H in Nc1ccc2ccoc2c1 119.6; ΔH 257.4 - 237.2 = 20.2 kcal/mol